Calculated bonds broken and formed (isolated molecules, 298.15 K, bond dissociation enthalpies in kJ/mol, ±2 kJ/mol)

CC(N)OS(C)(=O)=O + Cl → CC(N)OS(=O)(=O)CCl + [H][H]: ΔH 90.2 kJ/mol
  broken: C-H in CC(N)OS(C)(=O)=O 440.7, Cl-H in Cl 431.1
  formed: C-Cl in CC(N)OS(=O)(=O)CCl 346.2, H-H in [H][H] 435.4